## Bond dissociation enthalpy by substituent (computed, isolated molecules, 298.15 K, from a machine-learned potential, ±0.4 kcal/mol)

substituent: molecule; product; bond dissociation enthalpy (kcal/mol)
- methyl: COCCC(C)Br; COCC[C](C)Br + [H]; 97.6
- benzyl: COCCC(Br)Cc1ccccc1; COCC[C](Br)Cc1ccccc1 + [H]; 97.0
- phenoxy: COCCC(Br)Oc1ccccc1; COCC[C](Br)Oc1ccccc1 + [H]; 97.2
- H: COCCCBr; COCC[CH]Br + [H]; 99.5
- dimethylamino: COCCC(Br)N(C)C; COCC[C](Br)N(C)C + [H]; 98.4
- silyl: COCCC([SiH3])Br; COCC[C]([SiH3])Br + [H]; 93.9
- allyl: C=CCC(Br)CCOC; C=CC[C](Br)CCOC + [H]; 97.6
- 2-hydroxyethyl: COCCC(Br)CCO; COCC[C](Br)CCO + [H]; 96.7

- H: CS(=O)(=O)CC(N)O; [CH2]S(C)(=O)=O + N[CH]O; 91.2
- propynyl: CC#CC(N)(O)CS(C)(=O)=O; CC#C[C](N)O + [CH2]S(C)(=O)=O; 79.9
- isopropyl: CC(C)C(N)(O)CS(C)(=O)=O; CC(C)[C](N)O + [CH2]S(C)(=O)=O; 89.9
- propargyl: C#CCC(N)(O)CS(C)(=O)=O; C#CC[C](N)O + [CH2]S(C)(=O)=O; 90.9
- methylsulfonyl: CS(=O)(=O)CC(N)(O)S(C)(=O)=O; [CH2]S(C)(=O)=O + CS(=O)(=O)[C](N)O; 85.2
- acetoxy: CC(=O)OC(N)(O)CS(C)(=O)=O; CC(=O)O[C](N)O + [CH2]S(C)(=O)=O; 91.5